Geometry and vibrations, computed (isolated molecules, Å, at the energy minimum)

O=C(O)CCO[SiH2]C1CCC1, C7H14O3Si

Frequencies (harmonic, cm-1): 32, 42, 49, 81, 88, 129, 164, 186, 197, 259, 334, 407, 497, 518, 532, 619, 626, 673, 696, 742, 782, 794, 826, 856, 906, 939, 945, 957, 960, 971, 1012, 1016, 1020, 1085, 1094, 1159, 1180, 1208, 1234, 1244, 1250, 1264, 1273, 1280, 1294, 1311, 1330, 1420, 1437, 1461, 1483, 1484, 1512, 1518, 1815, 2207, 2253, 3030, 3031, 3058, 3060, 3062, 3069, 3075, 3113, 3122, 3127, 3134, 3768
Zero-point energy: 540 kJ/mol
Entropy at 298.15 K (vibrations below 60 cm^-1 counted as 60): 472.8 J/(mol K)
Rotational constants (GHz): 1.274, 0.680, 0.511

25
O=C(O)CCO[SiH2]C1CCC1 C7H14O3Si
C -0.299 0.626 -2.023
O -1.874 -0.202 0.924
C 0.395 2.100 -0.609
H -0.330 0.368 -3.079
H 0.891 -2.925 0.715
H -1.787 2.114 -1.200
H 0.928 3.044 -0.510
H -0.280 -1.939 -0.175
Si 2.063 -0.313 -0.485
C -1.494 -0.768 1.916
H -0.817 -0.138 -1.447
O -1.895 -0.415 3.152
H -1.190 -2.849 1.983
O 1.223 -0.895 0.807
H -0.653 2.749 -2.414
H 0.025 -1.925 2.858
H 0.092 1.751 0.378
H 2.413 -1.451 -1.370
H 3.290 0.281 0.079
C -0.781 2.031 -1.605
H -2.509 0.322 3.037
C -0.567 -1.952 1.945
C 1.097 0.965 -1.416
C 0.329 -1.988 0.730
H 1.730 1.408 -2.191

O=C(O)CCO[SiH2]c1ccc(Cl)cc1, C9H11ClO3Si

Frequencies (harmonic, cm-1): 26, 34, 40, 50, 75, 103, 149, 166, 221, 256, 274, 308, 339, 388, 405, 485, 508, 532, 538, 627, 635, 645, 674, 724, 750, 756, 778, 827, 835, 857, 907, 970, 974, 978, 1000, 1015, 1036, 1087, 1110, 1121, 1144, 1154, 1182, 1210, 1246, 1287, 1296, 1330, 1336, 1412, 1422, 1439, 1462, 1516, 1523, 1600, 1628, 1816, 2220, 2276, 3027, 3059, 3075, 3126, 3166, 3184, 3209, 3212, 3766
Zero-point energy: 488 kJ/mol
Entropy at 298.15 K (vibrations below 60 cm^-1 counted as 60): 512.1 J/(mol K)
Rotational constants (GHz): 0.928, 0.252, 0.208

25
O=C(O)CCO[SiH2]c1ccc(Cl)cc1 C9H11ClO3Si
H 0.560 -3.338 0.068
H 4.036 -1.682 -1.796
H 1.771 2.592 -0.238
Cl 2.780 -4.200 -1.471
C 1.616 -0.093 0.018
C -2.748 1.568 0.020
C 1.176 -2.478 -0.150
C -1.309 1.572 -0.438
O -0.485 1.762 0.699
H 1.584 1.810 2.041
C 0.826 -1.214 0.307
H 3.395 0.568 -1.003
C -3.055 0.374 0.883
C 2.335 -2.627 -0.899
H -1.154 2.385 -1.151
O -2.477 -0.681 0.852
H -4.249 -0.216 2.188
O -4.101 0.604 1.699
Si 1.146 1.588 0.654
C 3.142 -1.540 -1.206
H -1.071 0.626 -0.930
H -0.089 -1.102 0.875
C 2.771 -0.280 -0.750
H -3.418 1.522 -0.842
H -2.981 2.478 0.569

O=C(O)CCO[SiH3], C3H8O3Si

Frequencies (harmonic, cm-1): 24, 41, 78, 130, 184, 270, 339, 505, 529, 625, 669, 724, 727, 788, 826, 960, 968, 980, 996, 1013, 1086, 1159, 1179, 1244, 1299, 1331, 1422, 1442, 1461, 1513, 1820, 2234, 2256, 2291, 3026, 3059, 3076, 3128, 3770
Zero-point energy: 294 kJ/mol
Entropy at 298.15 K (vibrations below 60 cm^-1 counted as 60): 391.3 J/(mol K)
Rotational constants (GHz): 4.605, 1.088, 0.995

15
O=C(O)CCO[SiH3] C3H8O3Si
H -2.672 -0.647 2.157
H -0.419 1.228 0.687
O 2.106 -0.026 -2.119
H 1.964 -0.625 0.275
C 0.163 0.341 0.948
C 1.125 0.477 -1.345
H 0.414 0.385 2.009
H -2.795 0.180 -0.084
O -0.574 -0.841 0.685
O 0.153 1.020 -1.798
Si -2.212 -0.872 0.770
H 1.851 0.156 -3.032
H -2.619 -2.209 0.318
H 2.090 1.124 0.411
C 1.426 0.308 0.120

O=C(O)CO[SiH2]O, C2H6O4Si

Frequencies (harmonic, cm-1): 66, 74, 137, 189, 246, 323, 456, 484, 505, 643, 653, 692, 769, 793, 880, 896, 953, 974, 993, 1040, 1169, 1230, 1296, 1340, 1446, 1488, 1819, 2234, 2316, 3023, 3104, 3773, 3858
Zero-point energy: 238 kJ/mol
Entropy at 298.15 K (vibrations below 60 cm^-1 counted as 60): 374.2 J/(mol K)
Rotational constants (GHz): 4.591, 1.412, 1.145

13
O=C(O)CO[SiH2]O C2H6O4Si
O 0.639 0.997 0.558
O 0.707 -2.561 0.228
H 1.752 -0.288 -0.622
H -0.008 -3.203 0.128
H -0.190 3.169 -0.354
O -1.043 -1.163 0.144
Si -0.482 1.736 -0.396
H -2.279 0.671 0.251
C 1.189 -0.257 0.317
H 1.882 -0.506 1.119
H -0.307 1.166 -1.748
C 0.145 -1.346 0.231
O -2.006 1.585 0.144

O=C(O)CO[SiH2]c1cccs1, C6H8O3SSi

Frequencies (harmonic, cm-1): 26, 42, 70, 88, 98, 171, 184, 264, 329, 413, 459, 496, 510, 585, 595, 639, 658, 681, 727, 749, 770, 780, 860, 871, 882, 906, 929, 989, 1026, 1039, 1080, 1107, 1162, 1229, 1248, 1294, 1337, 1361, 1443, 1445, 1485, 1537, 1827, 2268, 2290, 3020, 3104, 3210, 3224, 3250, 3772
Zero-point energy: 350 kJ/mol
Entropy at 298.15 K (vibrations below 60 cm^-1 counted as 60): 451.6 J/(mol K)
Rotational constants (GHz): 1.324, 0.590, 0.500

19
O=C(O)CO[SiH2]c1cccs1 C6H8O3SSi
C 1.681 1.051 0.937
H -0.566 2.622 2.557
H -3.100 -1.888 0.122
C -2.071 -1.831 -0.197
O -0.319 2.235 0.312
O 0.263 2.132 2.479
H 0.357 1.506 -2.326
C -0.122 -0.828 -1.020
C -1.222 -2.905 -0.205
O 2.031 0.988 -0.409
C -1.440 -0.648 -0.660
H 2.032 -0.211 -2.562
C 0.439 1.875 1.172
S 0.325 -2.473 -0.780
Si 1.083 0.432 -1.638
H 2.505 1.493 1.497
H -1.434 -3.920 0.087
H -1.929 0.313 -0.723
H 1.488 0.058 1.357

O=C(O)C[SiH2]OCOC(F)(F)F, C4H7F3O4Si

Frequencies (harmonic, cm-1): 29, 33, 43, 50, 87, 110, 137, 157, 264, 304, 388, 428, 443, 523, 537, 565, 610, 635, 654, 667, 679, 756, 764, 779, 835, 858, 902, 937, 981, 1056, 1096, 1149, 1181, 1193, 1213, 1234, 1271, 1313, 1342, 1378, 1459, 1470, 1550, 1797, 2275, 2297, 3071, 3095, 3137, 3164, 3771
Zero-point energy: 327 kJ/mol
Entropy at 298.15 K (vibrations below 60 cm^-1 counted as 60): 480.3 J/(mol K)
Rotational constants (GHz): 1.795, 0.388, 0.369

19
O=C(O)C[SiH2]OCOC(F)(F)F C4H7F3O4Si
H -1.997 0.757 -1.815
H -0.827 -1.727 1.726
F 0.825 -3.517 1.516
O -1.202 -0.628 0.078
C -0.341 -0.976 1.108
H -0.076 -0.653 -2.245
O 0.898 -1.493 0.600
H 1.352 1.121 -0.418
H -1.071 4.083 0.432
C -0.113 2.495 0.227
O -0.095 2.291 1.416
C 0.448 1.587 -0.811
O -0.703 3.583 -0.307
F 2.105 -3.107 -0.167
Si -0.751 0.211 -1.263
H 0.689 2.139 -1.719
C 0.940 -2.819 0.383
H -0.053 -0.104 1.687
F -0.029 -3.242 -0.429